Deprotonation enthalpies, computed (isolated molecules, 298.15 K, ±0.5 kcal/mol):

CC(C)C1CCCNC1:

ion formed,atom,deprotonation enthalpy (kcal/mol)
CC(C)C1CCC[N-]C1,N,390.2

CS(=O)(=O)C1CCCC(C=O)O1:

ion formed,atom,deprotonation enthalpy (kcal/mol)
CS(=O)(=O)C1CCC[C-](C=O)O1,C,351.7
[CH2-]S(=O)(=O)C1CCCC(C=O)O1,C,359.2
CS(=O)(=O)[C-]1CCCC(C=O)O1,C,364.9

CC(=O)c1cnccc1S:

ion formed,atom,deprotonation enthalpy (kcal/mol)
CC(=O)c1cnccc1[S-],S,326.9

CS(=O)(=O)CNC(=O)NCCc1ccccc1:

ion formed,atom,deprotonation enthalpy (kcal/mol)
CS(=O)(=O)C[N-]C(=O)NCCc1ccccc1,N,340.7
CS(=O)(=O)CNC(=O)[N-]CCc1ccccc1,N,343.6
[CH2-]S(=O)(=O)CNC(=O)NCCc1ccccc1,C,362.3
CS(=O)(=O)[CH-]NC(=O)NCCc1ccccc1,C,363.6

Nc1csc(Cl)n1:

ion formed,atom,deprotonation enthalpy (kcal/mol)
[NH-]c1csc(Cl)n1,N,360.9

C=CC(OCC=CO)C(=O)O:

ion formed,atom,deprotonation enthalpy (kcal/mol)
C=CC(OCC=CO)C(=O)[O-],O,325.3
C=CC(OCC=C[O-])C(=O)O,O,340.2
C=C[C-](OCC=CO)C(=O)O,C,341.6

CN(CC(C)(C)C)C(=O)CS:

ion formed,atom,deprotonation enthalpy (kcal/mol)
CN(CC(C)(C)C)C(=O)C[S-],S,343.7
CN(CC(C)(C)C)C(=O)[CH-]S,C,363.3